Conformers (computed, isolated molecules, atoms numbered as in the SMILES, hydrogens last, ±0.004 eV):

**CC(=O)N[C@@H](O)/C=C\C(=O)C(C)C**

conformer: shape | energy above the lowest (eV)
1: C1-C2-N4-C5 -175°; C2-N4-C5-O6 -55°; N4-C5-O6-H19 54°; N4-C5-C7-C8 75°; C7-C8-C9-O10 -12°; hydrogen bond O6-H···O3 1.98 Å | 0.000
2: C1-C2-N4-C5 -174°; C2-N4-C5-O6 -56°; N4-C5-O6-H19 54°; N4-C5-C7-C8 73°; C7-C8-C9-O10 -8°; hydrogen bond N4-H···O10 2.30 Å; hydrogen bond O6-H···O3 1.99 Å | 0.001
3: C1-C2-N4-C5 -174°; C2-N4-C5-O6 -56°; N4-C5-O6-H19 54°; N4-C5-C7-C8 75°; C7-C8-C9-O10 -11°; hydrogen bond O6-H···O3 1.99 Å | 0.001
4: C1-C2-N4-C5 169°; C2-N4-C5-O6 59°; N4-C5-O6-H19 -57°; N4-C5-C7-C8 76°; C7-C8-C9-O10 -17°; hydrogen bond O6-H···O3 1.97 Å | 0.062
5: C1-C2-N4-C5 -173°; C2-N4-C5-O6 171°; N4-C5-O6-H19 -169°; N4-C5-C7-C8 172°; C7-C8-C9-O10 21°; hydrogen bond O6-H···O10 1.92 Å | 0.076

**CC(=O)N[C@@H](O)/C=C/C(=O)C=O**

1: C1-C2-N4-C5 -174°; C2-N4-C5-O6 61°; N4-C5-O6-H18 -65°; N4-C5-C7-C8 -124°; C7-C8-C9-O10 -1°; hydrogen bond O6-H···O3 2.21 Å | 0.000
2: C1-C2-N4-C5 -174°; C2-N4-C5-O6 61°; N4-C5-O6-H18 -65°; N4-C5-C7-C8 -125°; C7-C8-C9-O10 176°; hydrogen bond O6-H···O3 2.20 Å | 0.025
3: C1-C2-N4-C5 -176°; C2-N4-C5-O6 64°; N4-C5-O6-H18 -66°; N4-C5-C7-C8 24°; C7-C8-C9-O10 -3°; hydrogen bond O6-H···O3 2.27 Å | 0.043
4: C1-C2-N4-C5 175°; C2-N4-C5-O6 -54°; N4-C5-O6-H18 60°; N4-C5-C7-C8 -139°; C7-C8-C9-O10 2°; hydrogen bond O6-H···O3 2.09 Å | 0.079
5: C1-C2-N4-C5 172°; C2-N4-C5-O6 -50°; N4-C5-O6-H18 59°; N4-C5-C7-C8 12°; C7-C8-C9-O10 -2°; hydrogen bond O6-H···O3 2.04 Å | 0.083

**CC(=O)N[C@@H](O)/C=C\C(=O)C=O**

1: C1-C2-N4-C5 -175°; C2-N4-C5-O6 -57°; N4-C5-O6-H18 55°; N4-C5-C7-C8 76°; C7-C8-C9-O10 -9°; hydrogen bond O6-H···O3 2.02 Å | 0.000
2: C1-C2-N4-C5 173°; C2-N4-C5-O6 62°; N4-C5-O6-H18 -61°; N4-C5-C7-C8 80°; C7-C8-C9-O10 -13°; hydrogen bond O6-H···O3 2.05 Å | 0.061
3: C1-C2-N4-C5 168°; C2-N4-C5-O6 66°; N4-C5-O6-H18 -61°; N4-C5-C7-C8 79°; C7-C8-C9-O10 -12°; hydrogen bond O6-H···O3 2.10 Å | 0.061
4: C1-C2-N4-C5 -173°; C2-N4-C5-O6 171°; N4-C5-O6-H18 -165°; N4-C5-C7-C8 174°; C7-C8-C9-O10 15°; hydrogen bond O6-H···O10 1.97 Å | 0.105